Isomers of C8H13N3O3 (calculated, isolated molecules, 298.15 K, from a machine-learned potential, ±0.2 kcal/mol):

isomer: enthalpy above the lowest of these (kcal/mol)
- OCC[C@@](/C=N/O)(CO)c1ccn[nH]1: 0.0
- OCC[C@@](/C=N\O)(CO)c1ccn[nH]1: 3.3